**Enthalpies of homolysis, computed (gas phase, 298.15 K, ±2 kJ/mol)**

N#CCOC(=O)C[N+](=O)[O-]:

| bond | radicals formed | enthalpy of homolysis (kJ/mol) |
| --- | --- | --- |
| C-C | [C]#N + [CH2]OC(=O)C[N+](=O)[O-] | 474.9 |
| C-O | [CH2]C#N + [O]C(=O)C[N+](=O)[O-] | 328.0 |
| C-O | N#CC[O] + O=[C]C[N+](=O)[O-] | 413.4 |
| C-C | N#CCO[C]=O + [CH2][N+](=O)[O-] | 370.6 |
| C-H | N#C[CH]OC(=O)C[N+](=O)[O-] + hydrogen atom ([H]) | 383.2 |
| C-H | N#CCOC(=O)[CH][N+](=O)[O-] + hydrogen atom ([H]) | 414.5 |
| C-N | [CH2]C(=O)OCC#N + O=[N+][O-] | 209.4 |

N#Cc1ccc(CC(=O)OCC(F)F)cc1:

| bond | radicals formed | enthalpy of homolysis (kJ/mol) |
| --- | --- | --- |
| C-C | [C]#N + O=C(Cc1cc[c]cc1)OCC(F)F | 559.0 |
| C-C | N#Cc1cc[c]cc1 + [CH2]C(=O)OCC(F)F | 412.3 |
| C-C | [CH2]c1ccc(C#N)cc1 + O=[C]OCC(F)F | 339.6 |
| C-O | N#Cc1ccc(C[C]=O)cc1 + [O]CC(F)F | 419.1 |
| C-O | N#Cc1ccc(CC([O])=O)cc1 + [CH2]C(F)F | 373.4 |
| C-C | [CH2]OC(=O)Cc1ccc(C#N)cc1 + F[CH]F | 388.8 |
| C-F | N#Cc1ccc(CC(=O)OC[CH]F)cc1 + fluorine atom ([F]) | 498.8 |
| C-H | N#Cc1[c]cc(CC(=O)OCC(F)F)cc1 + hydrogen atom ([H]) | 479.8 |
| C-H | N#Cc1c[c]c(CC(=O)OCC(F)F)cc1 + hydrogen atom ([H]) | 476.0 |
| C-H | N#Cc1ccc([CH]C(=O)OCC(F)F)cc1 + hydrogen atom ([H]) | 358.4 |
| C-H | N#Cc1ccc(CC(=O)O[CH]C(F)F)cc1 + hydrogen atom ([H]) | 419.6 |
| C-H | N#Cc1ccc(CC(=O)OC[C](F)F)cc1 + hydrogen atom ([H]) | 428.2 |

NC(=O)CC(=O)OCC(=O)O:

| bond | radicals formed | enthalpy of homolysis (kJ/mol) |
| --- | --- | --- |
| C-N | amino radical ([NH2]) + O=[C]CC(=O)OCC(=O)O | 426.4 |
| C-C | N[C]=O + [CH2]C(=O)OCC(=O)O | 352.3 |
| C-C | [CH2]C(N)=O + O=[C]OCC(=O)O | 387.3 |
| C-O | NC(=O)C[C]=O + [O]CC(=O)O | 427.8 |
| C-O | NC(=O)CC([O])=O + [CH2]C(=O)O | 356.2 |
| C-C | [CH2]OC(=O)CC(N)=O + O=[C]O | 377.6 |
| C-O | NC(=O)CC(=O)OC[C]=O + hydroxyl radical ([OH]) | 458.6 |
| N-H | [NH]C(=O)CC(=O)OCC(=O)O + hydrogen atom ([H]) | 480.6 |
| C-H | NC(=O)[CH]C(=O)OCC(=O)O + hydrogen atom ([H]) | 390.7 |
| C-H | NC(=O)CC(=O)O[CH]C(=O)O + hydrogen atom ([H]) | 395.1 |
| O-H | NC(=O)CC(=O)OCC([O])=O + hydrogen atom ([H]) | 468.9 |

NC(=O)CC(=O)OCC1CC1:

| bond | radicals formed | enthalpy of homolysis (kJ/mol) |
| --- | --- | --- |
| C-N | amino radical ([NH2]) + O=[C]CC(=O)OCC1CC1 | 425.2 |
| C-C | N[C]=O + [CH2]C(=O)OCC1CC1 | 353.0 |
| C-C | [CH2]C(N)=O + O=[C]OCC1CC1 | 378.8 |
| C-O | NC(=O)C[C]=O + [O]CC1CC1 | 423.8 |
| C-O | NC(=O)CC([O])=O + [CH2]C1CC1 | 374.7 |
| C-C | [CH2]OC(=O)CC(N)=O + [CH]1CC1 | 416.5 |
| N-H | [NH]C(=O)CC(=O)OCC1CC1 + hydrogen atom ([H]) | 480.1 |
| C-H | NC(=O)[CH]C(=O)OCC1CC1 + hydrogen atom ([H]) | 388.9 |
| C-H | NC(=O)CC(=O)O[CH]C1CC1 + hydrogen atom ([H]) | 404.4 |
| C-H | NC(=O)CC(=O)OC[C]1CC1 + hydrogen atom ([H]) | 450.0 |
| C-H | NC(=O)CC(=O)OCC1[CH]C1 + hydrogen atom ([H]) | 456.9 |